## Computed enthalpies of isomers of C20H23NOS (gas phase, 298.15 K, machine-learned potential, ±0.3 kcal/mol)

| isomer | ΔH relative to the lowest isomer listed (kcal/mol) |
| --- | --- |
| c1cc(CS[C@H]2CC[C@H]3COC[C@H]4CC[C@@]342)c2cccnc2c1 | 6.0 |
| c1cc(CS[C@H]2CC[C@H]3COC[C@@H]4CC[C@]342)c2cccnc2c1 | 0.0 |
| c1cc(CS[C@H]2CC[C@H]3COC[C@H]4CC[C@]342)c2cccnc2c1 | 16.5 |